## Conformers of O=C1CC[C@H]([C@@H]2CO2)N1, computed (isolated molecules, atoms numbered as in the SMILES, hydrogens last, ±0.004 eV)

conformer: shape | relative energy (eV)
1: C4-C5-C6-C7 -87° | 0.000
2: C4-C5-C6-C7 148° | 0.032
3: C4-C5-C6-C7 32° | 0.077